Computed acidities (isolated molecules, 298.15 K, ±2 kJ/mol):

**CN=C(C[SiH3])CC#N**

ion formed	atom	deprotonation enthalpy (kJ/mol)
CN=C([CH-]C#N)C[SiH3]	C	1414

**CC(C)(CO)CS(C)(=O)=O**

ion formed	atom	deprotonation enthalpy (kJ/mol)
CC(C)(C[O-])CS(C)(=O)=O	O	1498
[CH2-]S(=O)(=O)CC(C)(C)CO	C	1503
CC(C)([CH-]S(C)(=O)=O)CO	C	1517